**Isomers, calculated (isolated molecules, 298.15 K)**

C5H6N2O2 (±0.018 eV):

{"isomer": "O=Cc1cc(CO)[nH]n1", "relative_enthalpy_ev": 1.748}
{"isomer": "Cc1c[nH]c(C(=O)O)n1", "relative_enthalpy_ev": 0.000}
{"isomer": "CC(=O)c1cc(O)n[nH]1", "relative_enthalpy_ev": 1.207}
{"isomer": "Nc1cc([C@H]2CO2)on1", "relative_enthalpy_ev": 3.457}
{"isomer": "CC(=O)Nc1ccon1", "relative_enthalpy_ev": 1.835}

C12H13NO2 (±0.011 eV):

{"isomer": "C=CCC/C=C/c1ccc([N+](=O)[O-])cc1", "relative_enthalpy_ev": 0.000}
{"isomer": "C=CCC/C=C\\c1ccc([N+](=O)[O-])cc1", "relative_enthalpy_ev": 0.091}

C10H20O2Si (±0.02 eV):

{"isomer": "C=CO[C@H](/C=C/CCO)[Si](C)(C)C", "relative_enthalpy_ev": 2.671}
{"isomer": "COC[C@H]1CC[C@@H]([Si](C)(C)C)C1=O", "relative_enthalpy_ev": 1.237}
{"isomer": "C[Si](C)(C)[C@H]1CC[C@H](CC(=O)O)C1", "relative_enthalpy_ev": 0.179}
{"isomer": "C=C[C@H](O/C=C\\CCO)[Si](C)(C)C", "relative_enthalpy_ev": 2.700}
{"isomer": "C[Si](C)(C)[C@@H]1CC[C@@H](C(=O)O)CC1", "relative_enthalpy_ev": 0.000}

C6H10ClNO (±0.008 eV):

{"isomer": "C=CC[C@]1(O)C[C@]1(N)Cl", "relative_enthalpy_ev": 0.000}
{"isomer": "C=CC[C@]1(O)C[C@@]1(N)Cl", "relative_enthalpy_ev": 0.006}

C10H18O2 (±0.02 eV):

{"isomer": "CO[C@]12CCC[C@H]1CCCOC2", "relative_enthalpy_ev": 1.256}
{"isomer": "COC(=O)[C@H]1CCC[C@@H]1C(C)C", "relative_enthalpy_ev": 0.000}

C14H22N2O (±0.03 eV):

{"isomer": "Cc1ccc(CNC(=O)[C@H](N)C(C)(C)C)cc1", "relative_enthalpy_ev": 0.165}
{"isomer": "CCC[C@](C)(CC(N)=O)c1cccc(CC)n1", "relative_enthalpy_ev": 0.000}